## Geometry and vibrations (calculated, gas phase, Å, at the energy minimum)

### CC(=O)ONCOc1ccccc1, C9H11NO3

Vibrational wavenumbers, cm⁻¹: 34, 53, 72, 83, 95, 133, 204, 286, 298, 376, 409, 417, 435, 499, 560, 577, 620, 622, 659, 703, 773, 796, 838, 840, 911, 940, 981, 986, 1000, 1016, 1029, 1043, 1054, 1072, 1086, 1102, 1171, 1189, 1218, 1250, 1280, 1316, 1345, 1355, 1405, 1411, 1479, 1482, 1487, 1490, 1509, 1532, 1637, 1647, 1803, 3058, 3094, 3141, 3155, 3180, 3184, 3192, 3205, 3212, 3215, 3420
Zero-point energy: 121.0 kcal/mol
Entropy at 298.15 K (vibrations below 60 cm^-1 counted as 60): 459.5 J/(mol K)
Rotational constants (GHz): 1.193, 0.715, 0.581

24
CC(=O)ONCOc1ccccc1 C9H11NO3
C 0.7269 0.2376 -2.3860
C -0.3257 -0.7215 -1.9317
O -0.2437 -1.9223 -1.9121
O -1.4217 -0.0477 -1.5103
N -2.4450 -0.8914 -0.9505
C -2.4849 -0.6160 0.4597
O -1.3514 -1.0601 1.1873
C -0.2269 -0.2716 1.2096
C 0.9920 -0.9360 1.1149
C 2.1785 -0.2163 1.1796
C 2.1558 1.1664 1.3312
C 0.9330 1.8212 1.4295
C -0.2613 1.1102 1.3761
H 0.2798 1.0883 -2.8918
H 1.4245 -0.2780 -3.0367
H 1.2543 0.5990 -1.5024
H -2.0908 -1.8377 -1.1015
H -3.3246 -1.1809 0.8561
H -2.6584 0.4485 0.5938
H 0.9882 -2.0074 0.9782
H 3.1215 -0.7388 1.1021
H 3.0784 1.7265 1.3774
H 0.9027 2.8940 1.5585
H -1.2010 1.6340 1.4687

### O=C(OCCl)c1cncc(O)n1, C6H5ClN2O3

Vibrational wavenumbers, cm⁻¹: 29, 49, 84, 139, 168, 212, 313, 329, 386, 443, 459, 502, 513, 580, 596, 677, 751, 763, 790, 800, 915, 958, 964, 1026, 1030, 1052, 1146, 1159, 1222, 1269, 1299, 1316, 1366, 1391, 1473, 1485, 1503, 1604, 1638, 1798, 3126, 3198, 3209, 3226, 3787
Zero-point energy: 72.5 kcal/mol
Entropy at 298.15 K (vibrations below 60 cm^-1 counted as 60): 429.6 J/(mol K)
Rotational constants (GHz): 1.843, 0.410, 0.356

17
O=C(OCCl)c1cncc(O)n1 C6H5ClN2O3
O 1.8133 0.6424 1.4669
C 1.2127 0.3004 0.4841
O 1.7946 0.0154 -0.6999
C 3.1981 0.0953 -0.7036
Cl 3.9242 -1.4081 -0.1019
C -0.2708 0.1554 0.4351
C -1.0007 0.4276 1.5780
N -2.3387 0.3147 1.5941
C -2.9182 -0.0670 0.4711
C -2.1602 -0.3386 -0.6822
O -2.8070 -0.7217 -1.7941
N -0.8517 -0.2320 -0.7111
H 3.5459 0.9006 -0.0674
H 3.4952 0.2138 -1.7365
H -0.5065 0.7377 2.4856
H -3.9942 -0.1688 0.4530
H -2.1362 -0.8671 -2.4713

### N[C@@H]1SCCC[C@@H]2O[C@@H](B(O)O)C[C@H]21, C8H16BNO3S

Vibrational wavenumbers, cm⁻¹: 42, 53, 70, 100, 119, 164, 217, 224, 263, 280, 292, 330, 346, 362, 389, 442, 457, 492, 529, 559, 575, 650, 674, 686, 702, 731, 818, 842, 859, 884, 900, 919, 952, 989, 1018, 1026, 1029, 1048, 1068, 1081, 1104, 1112, 1134, 1143, 1153, 1172, 1222, 1232, 1246, 1267, 1283, 1298, 1318, 1330, 1343, 1348, 1357, 1389, 1394, 1409, 1416, 1428, 1465, 1468, 1484, 1494, 1499, 1664, 2981, 3012, 3021, 3029, 3038, 3043, 3048, 3060, 3075, 3088, 3101, 3139, 3492, 3580, 3792, 3856
Zero-point energy: 159.7 kcal/mol
Entropy at 298.15 K (vibrations below 60 cm^-1 counted as 60): 491.4 J/(mol K)
Rotational constants (GHz): 1.164, 0.350, 0.296

30
N[C@@H]1SCCC[C@@H]2O[C@@H](B(O)O)C[C@H]21 C8H16BNO3S
N -0.9452 2.3677 -1.6496
C -0.2229 1.9351 -0.4716
S 1.4764 2.6237 -0.3000
C 2.5428 1.3545 -1.0344
C 2.9594 0.2598 -0.0571
C 1.8924 -0.7820 0.2651
C 0.5566 -0.2207 0.7258
O -0.2457 -1.2945 1.2445
C -1.3725 -1.5179 0.3783
B -2.5266 -2.1668 1.2402
O -2.3905 -2.2699 2.5866
O -3.6606 -2.5903 0.6217
C -1.6764 -0.1344 -0.1809
C -0.2672 0.4184 -0.4038
H -0.4801 2.0248 -2.4819
H -0.9368 3.3773 -1.7128
H -0.7329 2.3454 0.4019
H 2.0763 0.9480 -1.9333
H 3.4218 1.9087 -1.3622
H 3.2893 0.7427 0.8648
H 3.8272 -0.2601 -0.4706
H 2.2679 -1.4377 1.0517
H 1.7081 -1.4127 -0.6098
H 0.7090 0.4922 1.5405
H -1.0737 -2.1773 -0.4472
H -1.5218 -1.9344 2.8344
H -4.2978 -2.9431 1.2464
H -2.2739 -0.1573 -1.0878
H -2.2004 0.4731 0.5612
H 0.0978 0.0279 -1.3599

### N[C@@H]1SCCC[C@@H]2O[C@H](B(O)O)C[C@@H]21, C8H16BNO3S

Vibrational wavenumbers, cm⁻¹: 6, 46, 81, 118, 161, 172, 219, 237, 262, 273, 299, 321, 339, 346, 408, 466, 507, 524, 551, 574, 604, 641, 671, 685, 706, 720, 799, 836, 838, 870, 886, 936, 942, 961, 1007, 1024, 1031, 1049, 1070, 1073, 1088, 1094, 1144, 1150, 1187, 1206, 1211, 1237, 1262, 1276, 1294, 1304, 1312, 1334, 1344, 1368, 1379, 1388, 1398, 1407, 1420, 1432, 1464, 1467, 1482, 1488, 1494, 1666, 2965, 2996, 3026, 3030, 3035, 3039, 3044, 3056, 3078, 3091, 3102, 3121, 3502, 3586, 3808, 3854
Zero-point energy: 160.0 kcal/mol
Entropy at 298.15 K (vibrations below 60 cm^-1 counted as 60): 483.2 J/(mol K)
Rotational constants (GHz): 0.875, 0.465, 0.418

30
N[C@@H]1SCCC[C@@H]2O[C@H](B(O)O)C[C@@H]21 C8H16BNO3S
N 0.0864 2.9820 0.8195
C -0.5659 1.7075 0.6141
S -0.3083 0.5698 2.0350
C -1.8684 -0.3372 1.9792
C -2.0229 -1.3035 0.8180
C -2.0662 -0.6682 -0.5705
C -0.7412 -0.2042 -1.1639
O 0.2523 -1.1963 -0.9419
C 1.4948 -0.5964 -1.3186
B 2.6695 -1.4384 -0.6829
O 3.9335 -1.2801 -1.1583
O 2.4275 -2.2697 0.3624
C 1.4044 0.8339 -0.7559
C -0.1085 1.1347 -0.7222
H -0.1586 3.3582 1.7259
H 1.0927 2.8733 0.8063
H -1.6433 1.8831 0.5853
H -2.6819 0.3922 1.9849
H -1.9118 -0.8773 2.9250
H -1.2235 -2.0434 0.8479
H -2.9625 -1.8428 0.9647
H -2.4705 -1.4125 -1.2579
H -2.7686 0.1701 -0.5837
H -0.8885 -0.1233 -2.2492
H 1.5558 -0.5510 -2.4126
H 4.5680 -1.8012 -0.6613
H 1.4889 -2.2532 0.5753
H 1.9658 1.5421 -1.3606
H 1.8060 0.8550 0.2599
H -0.3549 1.8968 -1.4641

### N[C@@H]1SCCC[C@@H]2O[C@H](B(O)O)C[C@H]21, C8H16BNO3S

Vibrational wavenumbers, cm⁻¹: 44, 53, 75, 100, 112, 166, 214, 238, 270, 281, 297, 338, 349, 358, 393, 451, 458, 496, 529, 558, 595, 662, 667, 672, 680, 727, 820, 841, 874, 885, 895, 922, 951, 985, 1022, 1032, 1042, 1046, 1065, 1076, 1102, 1108, 1137, 1149, 1153, 1179, 1226, 1236, 1253, 1268, 1275, 1300, 1308, 1320, 1344, 1352, 1356, 1390, 1394, 1409, 1415, 1435, 1465, 1468, 1485, 1500, 1504, 1665, 2977, 2988, 3026, 3031, 3033, 3047, 3053, 3067, 3076, 3088, 3102, 3128, 3492, 3580, 3807, 3855
Zero-point energy: 159.8 kcal/mol
Entropy at 298.15 K (vibrations below 60 cm^-1 counted as 60): 490.2 J/(mol K)
Rotational constants (GHz): 1.163, 0.358, 0.293

30
N[C@@H]1SCCC[C@@H]2O[C@H](B(O)O)C[C@H]21 C8H16BNO3S
N 0.3331 2.8316 -1.0439
C 0.1119 1.4354 -1.3548
S -1.3421 1.0986 -2.4343
C -2.6870 0.7568 -1.2667
C -2.7734 -0.7042 -0.8354
C -1.7310 -1.1473 0.1860
C -0.3005 -0.8351 -0.2006
O 0.5661 -1.5442 0.6807
C 1.8401 -0.8943 0.5898
B 2.7340 -1.3902 1.7925
O 4.0311 -0.9906 1.8660
O 2.2006 -2.1790 2.7611
C 1.4900 0.5986 0.6120
C 0.0973 0.6450 -0.0549
H 0.3461 3.3828 -1.8920
H -0.4328 3.1835 -0.4818
H 0.9457 1.0931 -1.9720
H -2.6200 1.4328 -0.4126
H -3.5875 1.0325 -1.8144
H -2.6956 -1.3237 -1.7307
H -3.7646 -0.8815 -0.4107
H -1.9288 -0.6777 1.1536
H -1.8159 -2.2252 0.3321
H -0.1002 -1.1664 -1.2279
H 2.2955 -1.1403 -0.3792
H 4.4649 -1.3300 2.6518
H 1.2820 -2.3707 2.5459
H 2.2177 1.2099 0.0836
H 1.4330 0.9662 1.6362
H -0.6096 1.1335 0.6206

### CN[C@@H]1CN[C@@]2(Br)S[C@@H](/C=C/c3ncn[nH]3)CC[C@H]12, C12H18BrN5S

Vibrational wavenumbers, cm⁻¹: 27, 30, 43, 87, 94, 101, 119, 123, 145, 159, 170, 198, 225, 237, 262, 277, 316, 342, 359, 383, 394, 427, 443, 469, 522, 538, 560, 593, 653, 678, 688, 740, 750, 769, 802, 826, 856, 884, 910, 910, 926, 972, 977, 995, 1004, 1018, 1038, 1052, 1059, 1078, 1117, 1133, 1136, 1145, 1159, 1172, 1190, 1201, 1214, 1222, 1240, 1256, 1259, 1280, 1289, 1308, 1314, 1326, 1333, 1345, 1359, 1363, 1386, 1394, 1406, 1424, 1459, 1465, 1480, 1492, 1496, 1502, 1510, 1512, 1530, 1586, 1714, 2972, 3018, 3026, 3027, 3059, 3062, 3068, 3069, 3079, 3106, 3118, 3124, 3162, 3168, 3273, 3514, 3584, 3670
Zero-point energy: 191.6 kcal/mol
Entropy at 298.15 K (vibrations below 60 cm^-1 counted as 60): 586.6 J/(mol K)
Rotational constants (GHz): 0.751, 0.115, 0.111

37
CN[C@@H]1CN[C@@]2(Br)S[C@@H](/C=C/c3ncn[nH]3)CC[C@H]12 C12H18BrN5S
C 0.2899 -5.0496 -1.7235
N -0.0536 -3.7201 -1.2457
C 0.9123 -2.7188 -1.6479
C 2.3337 -2.8555 -1.0188
N 2.5984 -1.5527 -0.3925
C 1.3927 -0.9618 -0.0817
Br 0.5688 -2.0133 1.6359
S 1.4533 0.7498 0.3738
C -0.3549 1.0209 0.4940
C -0.5361 2.4864 0.7116
C -0.9645 3.0070 1.8649
C -1.1485 4.4353 2.0537
N -0.9336 5.4000 1.1716
C -1.2602 6.5206 1.8622
N -1.6622 6.3243 3.1064
N -1.5830 4.9799 3.2074
C -1.1084 0.5511 -0.7536
C -0.9599 -0.9381 -1.0723
C 0.4993 -1.2841 -1.2647
H 0.2803 -5.0506 -2.8139
H 1.2750 -5.4060 -1.3953
H -0.4584 -5.7604 -1.3808
H -0.1345 -3.7224 -0.2361
H 0.9868 -2.7856 -2.7341
H 2.3200 -3.6502 -0.2675
H 3.1088 -3.0723 -1.7508
H 3.2979 -1.5393 0.3341
H -0.6906 0.4649 1.3704
H -0.3107 3.1516 -0.1149
H -1.1891 2.3623 2.7067
H -1.2019 7.5091 1.4425
H -1.8306 4.5250 4.0674
H -2.1639 0.7852 -0.5973
H -0.7692 1.1477 -1.6048
H -1.3917 -1.5445 -0.2779
H -1.5079 -1.1712 -1.9852
H 0.8962 -0.6243 -2.0433